Computed conformers (gas phase, atoms numbered as in the SMILES, hydrogens last, ±0.004 eV):

CC[C@@H]1CC[C@@H](C(F)(F)F)C[C@@H]1[Si](C)(C)C:

conformer,shape,energy above the lowest (eV)
1,C1-C2-C3-C4 -170°; C5-C6-C7-F8 -57°; C11-C12-Si13-C14 149°; C2 on C3 equatorial; C7 on C6 equatorial; Si13 on C12 axial,0.000
2,C1-C2-C3-C4 -67°; C5-C6-C7-F8 -177°; C11-C12-Si13-C14 150°; C2 on C3 equatorial; C7 on C6 equatorial; Si13 on C12 axial,0.011
3,C1-C2-C3-C4 -175°; C5-C6-C7-F8 63°; C11-C12-Si13-C14 71°; C2 on C3 equatorial; C7 on C6 equatorial; Si13 on C12 axial,0.077
4,C1-C2-C3-C4 -112°; C5-C6-C7-F8 -59°; C11-C12-Si13-C14 -60°; C2 on C3 axial; C7 on C6 axial; Si13 on C12 equatorial,0.169
5,C1-C2-C3-C4 -57°; C5-C6-C7-F8 -173°; C11-C12-Si13-C14 68°,0.176

CC[C@@H]1CC[C@@H](C(F)(F)F)C[C@H]1[Si](C)(C)C:

conformer,shape,energy above the lowest (eV)
1,C1-C2-C3-C4 66°; C5-C6-C7-F8 63°; C11-C12-Si13-C14 -155°; C2 on C3 equatorial; C7 on C6 equatorial; Si13 on C12 equatorial,0.000
2,C1-C2-C3-C4 -56°; C5-C6-C7-F8 62°; C11-C12-Si13-C14 -151°; C2 on C3 equatorial; C7 on C6 equatorial; Si13 on C12 equatorial,0.001
3,C1-C2-C3-C4 -123°; C5-C6-C7-F8 -178°; C11-C12-Si13-C14 70°; C2 on C3 equatorial; C7 on C6 equatorial; Si13 on C12 equatorial,0.093
4,C1-C2-C3-C4 -75°; C5-C6-C7-F8 58°; C11-C12-Si13-C14 -68°,0.171
5,C1-C2-C3-C4 -167°; C5-C6-C7-F8 -175°; C11-C12-Si13-C14 -172°,0.178

CC[C@@H]1CC[C@H](C(F)(F)F)C[C@H]1[Si](C)(C)C:

conformer,shape,energy above the lowest (eV)
1,C1-C2-C3-C4 -167°; C5-C6-C7-F8 58°; C11-C12-Si13-C14 77°; C2 on C3 axial; C7 on C6 equatorial; Si13 on C12 axial,0.000
2,C1-C2-C3-C4 -57°; C5-C6-C7-F8 177°; C11-C12-Si13-C14 -169°; C2 on C3 axial; C7 on C6 equatorial; Si13 on C12 axial,0.009
3,C1-C2-C3-C4 -56°; C5-C6-C7-F8 58°; C11-C12-Si13-C14 -152°; C2 on C3 equatorial; C7 on C6 axial; Si13 on C12 equatorial,0.023
4,C1-C2-C3-C4 -77°; C5-C6-C7-F8 53°; C11-C12-Si13-C14 174°,0.097
5,C1-C2-C3-C4 -74°; C5-C6-C7-F8 173°; C11-C12-Si13-C14 -68°,0.117

CCC[C@@H](CN)C(F)F:

conformer,shape,energy above the lowest (eV)
1,C1-C2-C3-C4 -180°; C2-C3-C4-C5 78°; C3-C4-C5-N6 -170°; C4-C5-N6-H20 -169°; C3-C4-C7-F8 -54°,0.000
2,C1-C2-C3-C4 176°; C2-C3-C4-C5 59°; C3-C4-C5-N6 46°; C4-C5-N6-H20 -174°; C3-C4-C7-F8 174°,0.014
3,C1-C2-C3-C4 -173°; C2-C3-C4-C5 175°; C3-C4-C5-N6 -171°; C4-C5-N6-H20 -169°; C3-C4-C7-F8 -46°,0.024
4,C1-C2-C3-C4 58°; C2-C3-C4-C5 56°; C3-C4-C5-N6 62°; C4-C5-N6-H20 -159°; C3-C4-C7-F8 65°,0.041
5,C1-C2-C3-C4 175°; C2-C3-C4-C5 -57°; C3-C4-C5-N6 -168°; C4-C5-N6-H20 -169°; C3-C4-C7-F8 -67°,0.047

C=CCC(C)(C)[C@@]12CC[C@@H](NO)[C@@H]1CN2CCc1nnno1:

conformer,shape,energy above the lowest (eV)
1,C1-C2-C3-C4 -116°; C2-C3-C4-C5 61°; C3-C4-C7-C8 65°; C9-C10-N11-O12 -172°; C10-N11-O12-H40 -128°,0.000
2,C1-C2-C3-C4 134°; C2-C3-C4-C5 59°; C3-C4-C7-C8 75°; C9-C10-N11-O12 -167°; C10-N11-O12-H40 -127°,0.191
3,C1-C2-C3-C4 -130°; C2-C3-C4-C5 -56°; C3-C4-C7-C8 179°; C9-C10-N11-O12 -168°; C10-N11-O12-H40 -126°,0.193
4,C1-C2-C3-C4 -110°; C2-C3-C4-C5 -48°; C3-C4-C7-C8 -168°; C9-C10-N11-O12 -167°; C10-N11-O12-H40 -128°,0.234
5,C1-C2-C3-C4 115°; C2-C3-C4-C5 64°; C3-C4-C7-C8 -50°; C9-C10-N11-O12 72°; C10-N11-O12-H40 -126°,0.242

C=CCC(C)(C)[C@@]12CC[C@H](NO)[C@H]1CN2CCc1nnno1:

conformer,shape,energy above the lowest (eV)
1,C1-C2-C3-C4 -113°; C2-C3-C4-C5 60°; C3-C4-C7-C8 -40°; C9-C10-N11-O12 172°; C10-N11-O12-H40 125°,0.000
2,C1-C2-C3-C4 140°; C2-C3-C4-C5 166°; C3-C4-C7-C8 82°; C9-C10-N11-O12 56°; C10-N11-O12-H40 126°,0.027
3,C1-C2-C3-C4 116°; C2-C3-C4-C5 55°; C3-C4-C7-C8 82°; C9-C10-N11-O12 172°; C10-N11-O12-H40 125°,0.040
4,C1-C2-C3-C4 123°; C2-C3-C4-C5 178°; C3-C4-C7-C8 88°; C9-C10-N11-O12 -71°; C10-N11-O12-H40 129°,0.056
5,C1-C2-C3-C4 107°; C2-C3-C4-C5 -59°; C3-C4-C7-C8 75°; C9-C10-N11-O12 56°; C10-N11-O12-H40 126°,0.132